# Computed electron affinities of radicals (gas phase, 298.15 K, machine-learned potential, ±0.02 eV)

| radical | anion | electron affinity (eV) |
| --- | --- | --- |
| CC(C)COC(=O)[C](N)S | CC(C)COC(=O)[C-](N)S | 1.313 |
| CC(C)COC(=O)C(N)[S] | CC(C)COC(=O)C(N)[S-] | 2.653 |
| C[C](N)C(=O)OCBr | C[C-](N)C(=O)OCBr | 1.454 |
| CC([NH])C(=O)OCBr | CC([NH-])C(=O)OCBr | 1.583 |
| C[C](N)C(=O)OCC#N | C[C-](N)C(=O)OCC#N | 1.401 |
| CC([NH])C(=O)OCC#N | CC([NH-])C(=O)OCC#N | 1.675 |
| CC(N)C(=O)O[CH]C#N | CC(N)C(=O)O[CH-]C#N | 1.822 |